Calculated reaction enthalpies from bond strengths (gas phase, 298.15 K, bond dissociation enthalpies in kJ/mol, from a machine-learned potential, ±1.9 kJ/mol):

FC(F)C1CCC=C1c1ccco1 + Cl → Clc1ccco1 + FC(F)C1C=CCC1
Broken: C-C in FC(F)C1CCC=C1c1ccco1 550.2, Cl-H in Cl 431.1
Formed: C-Cl in Clc1ccco1 423.1, C-H in FC(F)C1C=CCC1 481.3
ΔH = 981.3 - 904.4 = 76.9 kJ/mol

FC1C=CCC1 + BrBr → Br + FC1C=CC(Br)C1
Broken: H-C in FC1C=CCC1 357.5, Br-Br in BrBr 192.5
Formed: H-Br in Br 364.7, C-Br in FC1C=CC(Br)C1 235.1
ΔH = 550.0 - 599.8 = -49.8 kJ/mol

FCC1=CCCC1 + Cl → FCC1=CC(Cl)CC1 + [H][H]
Broken: C-H in FCC1=CCCC1 350.9, Cl-H in Cl 431.1
Formed: C-Cl in FCC1=CC(Cl)CC1 293.9, H-H in [H][H] 435.4
ΔH = 782.0 - 729.3 = 52.7 kJ/mol